**Calculated bonds broken and formed (isolated molecules, 298.15 K, bond dissociation enthalpies in kcal/mol, ±0.5 kcal/mol)**

CC(=O)Nc1cn[nH]n1 + C → CC(=O)Nc1cnn(C)n1 + [H][H]
Broken: N-H in CC(=O)Nc1cn[nH]n1 100.3, C-H in C 104.7
Formed: N-C in CC(=O)Nc1cnn(C)n1 87.7, H-H in [H][H] 104.1
ΔH = 205.0 - 191.8 = 13.2 kcal/mol